Calculated positions (Å), relaxed molecules. Atoms in the order of the SMILES, hydrogens last

atom x y z
C1 -1.470 2.142 1.571
S2 -1.805 1.425 -0.047
C3 -0.127 1.338 -0.702
C4 0.768 0.338 0.010
O5 0.175 -0.959 -0.092
C6 -0.348 -1.477 1.043
C7 -1.023 -2.782 0.758
O8 -0.269 -0.950 2.122
S9 2.450 0.300 -0.625
C10 2.154 -0.158 -2.344
H11 -0.944 1.438 2.211
H12 -2.438 2.367 2.015
H13 -0.907 3.068 1.468
H14 -0.241 1.056 -1.748
H15 0.338 2.324 -0.661
H16 0.877 0.594 1.062
H17 -1.407 -3.199 1.681
H18 -1.835 -2.615 0.053
H19 -0.316 -3.468 0.297
H20 1.519 -1.039 -2.393
H21 3.127 -0.400 -2.763
H22 1.719 0.659 -2.913

Bonds of each atom but hydrogen, with their lengths:
C1: S2 1.801, H11 1.087, H12 1.088, H13 1.089
S2: C1 1.801, C3 1.803
C3: S2 1.803, C4 1.519, H14 1.089, H15 1.091
C4: C3 1.519, O5 1.430, S9 1.798, H16 1.088
O5: C4 1.430, C6 1.353
C6: O5 1.353, C7 1.497, O8 1.203
C7: C6 1.497, H17 1.083, H18 1.088, H19 1.088
O8: C6 1.203
S9: C4 1.798, C10 1.803
C10: S9 1.803, H20 1.087, H21 1.087, H22 1.086

Double bond: C6=O8

SMILES: CSC[C@@H](OC(C)=O)SC

---

atom x y z
C1 1.062 -1.413 4.216
S2 -0.451 -1.614 3.331
O3 -0.137 -2.140 2.035
O4 -1.375 -2.300 4.181
C5 -1.042 0.039 3.188
C6 -1.078 0.791 2.080
C7 -0.588 0.456 0.747
N8 -0.761 1.321 -0.181
C9 -0.323 0.986 -1.476
C10 -0.486 -0.291 -2.020
C11 -0.052 -0.557 -3.309
C12 0.552 0.452 -4.062
C13 1.005 0.177 -5.394
N14 1.374 -0.045 -6.469
C15 0.702 1.734 -3.526
C16 0.250 2.000 -2.245
H17 0.862 -0.909 5.157
H18 1.763 -0.852 3.603
H19 1.432 -2.420 4.400
H20 -1.447 0.408 4.122
H21 -1.521 1.778 2.151
H22 -0.089 -0.496 0.590
H23 -0.971 -1.067 -1.443
H24 -0.182 -1.539 -3.739
H25 1.162 2.511 -4.119
H26 0.342 2.988 -1.818

Bonds of each atom but hydrogen, with their lengths:
C1: S2 1.764, H17 1.086, H18 1.087, H19 1.088
S2: C1 1.764, O3 1.433, O4 1.431, C5 1.761
O3: S2 1.433
O4: S2 1.431
C5: S2 1.761, C6 1.340, H20 1.083
C6: C5 1.340, C7 1.459, H21 1.084
C7: C6 1.459, N8 1.280, H22 1.086
N8: C7 1.280, C9 1.408
C9: N8 1.408, C10 1.398, C16 1.396
C10: C9 1.398, C11 1.386, H23 1.082
C11: C10 1.386, C12 1.396, H24 1.080
C12: C11 1.396, C13 1.434, C15 1.398
C13: C12 1.434, N14 1.158
N14: C13 1.158
C15: C12 1.398, C16 1.384, H25 1.080
C16: C9 1.396, C15 1.384, H26 1.080

Double bonds: S2=O3, S2=O4, C5=C6, C7=N8
Triple bond: C13#N14
Aromatic bonds: C9:C10, C9:C16, C10:C11, C11:C12, C12:C15, C15:C16

SMILES: CS(=O)(=O)/C=C\C=N\c1ccc(C#N)cc1

---

atom x y z
N1 1.354 2.901 1.092
C2 1.472 1.549 1.010
O3 2.408 0.952 1.510
C4 0.367 0.832 0.261
C5 0.966 -0.017 -0.861
C6 -0.119 -0.815 -1.578
C7 -0.892 -1.687 -0.602
O8 -1.964 -2.372 -1.237
C9 -1.494 -0.848 0.506
C10 -0.418 -0.054 1.233
H11 0.546 3.379 0.743
H12 2.030 3.406 1.634
H13 -0.317 1.566 -0.179
H14 1.702 -0.689 -0.416
H15 1.500 0.617 -1.569
H16 0.328 -1.436 -2.358
H17 -0.828 -0.141 -2.066
H18 -0.201 -2.414 -0.155
H19 -1.603 -2.887 -1.963
H20 -2.230 -0.174 0.058
H21 -2.031 -1.497 1.197
H22 -0.864 0.556 2.020
H23 0.292 -0.729 1.717

Bonds of each atom but hydrogen, with their lengths:
N1: C2 1.360, H11 1.002, H12 1.003
C2: N1 1.360, O3 1.218, C4 1.515
O3: C2 1.218
C4: C2 1.515, C5 1.529, C10 1.532, H13 1.096
C5: C4 1.529, C6 1.526, H14 1.091, H15 1.090
C6: C5 1.526, C7 1.520, H16 1.093, H17 1.093
C7: C6 1.520, O8 1.422, C9 1.515, H18 1.098
O8: C7 1.422, H19 0.961
C9: C7 1.515, C10 1.522, H20 1.094, H21 1.090
C10: C4 1.532, C9 1.522, H22 1.091, H23 1.093

Double bond: C2=O3

SMILES: NC(=O)[C@H]1CC[C@H](O)CC1